## Geometry, computed (isolated molecules, Å, at the energy minimum)

24
C10H12BrN
N 1.77 -2.17 -0.56
C -1.78 2.19 1.32
C 2.07 0.06 0.31
H 0.31 2.65 1.40
H 1.85 2.04 -0.50
C 0.98 -3.37 -0.57
H -0.86 -0.14 -1.62
C -0.11 1.24 -0.16
H -3.21 0.05 -0.89
C -2.78 1.46 0.67
H 3.10 -0.06 -0.04
H 0.29 -3.45 0.27
C 1.33 1.08 -0.57
H -3.81 1.54 0.99
C 1.39 -1.27 0.26
H 1.62 -4.24 -0.65
C -2.44 0.62 -0.39
H 2.10 0.42 1.35
H 0.53 -1.43 0.91
Br -0.13 -3.40 -2.17
C -0.46 2.08 0.90
H -2.04 2.84 2.14
C -1.12 0.52 -0.80
H 1.39 0.74 -1.60

Structure: BrC/N=C/CCc1ccccc1

24
C10H12BrN
H 1.02 -2.00 0.52
C 0.86 -0.37 -1.67
H 1.50 1.05 3.49
H -2.78 -0.12 1.32
H 1.49 2.77 1.71
C 1.13 -0.95 0.78
Br -3.65 1.11 -0.63
H 1.22 -1.39 -1.85
C -2.35 0.01 0.34
N -2.18 -1.28 -0.29
C 1.27 -0.58 2.11
C 1.40 0.76 2.45
C 1.39 1.73 1.45
H -1.29 -2.37 -1.71
H 1.24 2.11 -0.65
H 1.28 -1.34 2.88
C 1.11 0.01 -0.23
C -0.64 -0.29 -2.01
H -1.44 0.60 0.39
H -1.02 0.70 -1.77
C 1.25 1.35 0.12
H 1.40 0.30 -2.33
H -0.77 -0.44 -3.09
C -1.42 -1.36 -1.31

Structure: BrC/N=C\CCc1ccccc1

16
C6H7NO2
C -0.47 -0.62 0.16
H -2.94 1.00 3.53
C -2.24 0.42 2.98
O 2.46 1.32 -1.24
C -1.44 -0.24 2.38
H 0.54 -0.91 2.01
C 1.53 1.11 -2.18
N 0.61 -0.35 -0.44
H 2.26 0.73 -0.50
O 1.49 1.72 -3.21
H -0.47 0.35 -2.16
H 0.81 -0.85 -2.45
H -0.73 -2.08 1.68
C 0.53 0.02 -1.84
C -0.47 -1.03 1.61
H -1.44 -0.58 -0.34

Structure: C#CC/C=N/CC(=O)O

16
C6H7NO2
H 0.27 0.57 -1.66
H -1.16 -2.15 0.47
N -1.11 -0.30 -0.30
C 2.00 -0.36 2.32
C 1.55 -0.91 1.35
C 0.97 -1.56 0.17
H 1.44 -1.16 -0.73
C -0.52 -1.34 0.11
C -1.21 2.00 -1.15
H 1.18 -2.63 0.21
O -0.77 3.04 -1.55
C -0.31 0.83 -0.77
H 0.38 1.18 -0.01
H 2.40 0.13 3.17
H -2.60 0.87 -0.65
O -2.52 1.78 -0.99

Structure: C#CC/C=N\CC(=O)O

18
C7H9NO
O -0.43 1.43 -3.11
C -0.53 1.48 -0.75
H -1.16 -1.18 -1.69
H 1.34 1.06 0.90
C -0.85 0.88 -2.11
H 0.50 -0.01 3.13
H -0.36 -1.19 2.15
H 0.42 2.02 -0.83
C -1.70 -0.35 -2.15
H -1.95 -0.59 -3.18
C 0.47 0.42 1.05
C 0.53 -0.56 2.19
C 2.77 -2.00 2.07
C 1.75 -1.36 2.14
H -1.32 2.22 -0.56
H 3.66 -2.57 2.02
H -2.60 -0.21 -1.56
N -0.56 0.50 0.31

Structure: C#CC/C=N/CC(C)=O

17
C7H9N
C -0.83 1.07 -0.21
C -0.88 3.59 0.66
H -0.88 -1.24 -1.22
C -0.85 0.09 0.95
C 2.09 -1.20 -0.01
H 1.38 -2.29 -1.64
C 1.12 -1.76 -0.73
H 1.87 -0.68 0.92
H -0.70 -2.77 -0.38
H 3.12 -1.26 -0.32
H -1.70 0.88 -0.85
C -0.34 -1.74 -0.40
H -1.05 0.52 1.93
H 0.06 0.90 -0.82
C -0.86 2.46 0.24
N -0.63 -1.15 0.89
H -0.90 4.59 1.01

Structure: C#CC/C=N\CC=C